## Bond strengths (computed, gas phase, 298.15 K, ±1.9 kJ/mol)

### Oc1ccc(Br)nc1

bond,radicals formed,bond dissociation enthalpy (kJ/mol)
C-O,[OH] + Brc1cc[c]cn1,465
C-Br,Oc1cc[c]nc1 + [Br],325
O-H,[O]c1ccc(Br)nc1 + [H],366
C-H,Oc1[c]cc(Br)nc1 + [H],473
C-H,Oc1c[c]c(Br)nc1 + [H],477
C-H,Oc1[c]nc(Br)cc1 + [H],447

### Oc1ccc(Cl)cn1

bond,radicals formed,bond dissociation enthalpy (kJ/mol)
C-O,[OH] + Clc1cc[c]nc1,482
C-Cl,Oc1cc[c]cn1 + [Cl],407
O-H,[O]c1ccc(Cl)cn1 + [H],399
C-H,Oc1[c]cc(Cl)cn1 + [H],481
C-H,Oc1c[c]c(Cl)cn1 + [H],478
C-H,Oc1ccc(Cl)[c]n1 + [H],460

### Oc1ccc(Cl)nc1

bond,radicals formed,bond dissociation enthalpy (kJ/mol)
C-O,[OH] + Clc1cc[c]cn1,467
C-Cl,Oc1cc[c]nc1 + [Cl],391
O-H,[O]c1ccc(Cl)nc1 + [H],367
C-H,Oc1[c]cc(Cl)nc1 + [H],476
C-H,Oc1c[c]c(Cl)nc1 + [H],478
C-H,Oc1[c]nc(Cl)cc1 + [H],449

### Oc1ccc(O)nc1

bond,radicals formed,bond dissociation enthalpy (kJ/mol)
C-O,[OH] + Oc1cc[c]cn1,464
C-O,Oc1cc[c]nc1 + [OH],478
O-H,[O]c1ccc(O)nc1 + [H],352
C-H,Oc1[c]cc(O)nc1 + [H],475
C-H,Oc1c[c]c(O)nc1 + [H],479
O-H,[O]c1ccc(O)cn1 + [H],384
C-H,Oc1[c]nc(O)cc1 + [H],452